Calculated vibrations (isolated molecules, harmonic):

CC(=O)ON1CC[C@H](CN)CC1=O, C8H14N2O3:

Frequencies (harmonic, cm-1): 20, 50, 64, 83, 95, 104, 148, 180, 216, 254, 285, 330, 370, 382, 405, 462, 488, 557, 587, 620, 634, 685, 771, 820, 852, 889, 902, 963, 975, 1006, 1021, 1028, 1067, 1077, 1103, 1128, 1163, 1173, 1197, 1225, 1237, 1261, 1293, 1298, 1331, 1344, 1360, 1382, 1405, 1412, 1432, 1450, 1473, 1482, 1486, 1499, 1515, 1534, 1662, 1754, 1854, 2986, 2994, 3018, 3037, 3041, 3060, 3069, 3097, 3114, 3119, 3147, 3184, 3508, 3594
Zero-point energy: 142.7 kcal/mol
Entropy at 298.15 K (vibrations below 60 cm^-1 counted as 60): 490.3 J/(mol K)
Rotational constants (GHz): 2.117, 0.399, 0.367

CSc1ccnc(SCS)c1NN, C7H11N3S3:

Frequencies (harmonic, cm-1): 30, 57, 70, 88, 114, 151, 166, 185, 205, 222, 262, 267, 299, 318, 346, 366, 425, 430, 531, 565, 574, 635, 662, 717, 731, 764, 772, 786, 796, 839, 906, 943, 966, 969, 987, 1000, 1106, 1143, 1164, 1203, 1236, 1251, 1258, 1283, 1329, 1360, 1415, 1425, 1451, 1474, 1495, 1524, 1584, 1606, 1682, 2709, 3051, 3090, 3147, 3153, 3164, 3184, 3213, 3472, 3515, 3585
Zero-point energy: 113.5 kcal/mol
Entropy at 298.15 K (vibrations below 60 cm^-1 counted as 60): 507.7 J/(mol K)
Rotational constants (GHz): 0.936, 0.340, 0.291

OB(O)c1ccccc1O, C6H7BO3:

Frequencies (harmonic, cm-1): 42, 122, 212, 236, 337, 379, 414, 478, 482, 536, 545, 555, 579, 629, 662, 704, 765, 768, 850, 874, 955, 987, 997, 1033, 1055, 1105, 1146, 1174, 1255, 1270, 1328, 1378, 1403, 1426, 1507, 1528, 1624, 1671, 3146, 3187, 3205, 3212, 3703, 3860, 3896
Zero-point energy: 81.8 kcal/mol
Entropy at 298.15 K (vibrations below 60 cm^-1 counted as 60): 380.7 J/(mol K)
Rotational constants (GHz): 2.291, 1.123, 0.754

C[C@H](CCS)OS(C)(=O)=O, C5H12O3S2:

Frequencies (harmonic, cm-1): 24, 65, 80, 128, 155, 193, 204, 237, 265, 310, 330, 337, 372, 405, 481, 525, 539, 556, 689, 728, 777, 810, 895, 918, 947, 988, 990, 1006, 1027, 1100, 1140, 1162, 1201, 1218, 1274, 1321, 1341, 1367, 1385, 1404, 1419, 1423, 1464, 1467, 1470, 1474, 1497, 1510, 2698, 3032, 3048, 3074, 3075, 3077, 3091, 3128, 3132, 3147, 3180, 3191
Zero-point energy: 110.8 kcal/mol
Entropy at 298.15 K (vibrations below 60 cm^-1 counted as 60): 455.3 J/(mol K)
Rotational constants (GHz): 1.413, 0.690, 0.562

CCC(=O)CC(=O)C(C)C, C8H14O2:

Frequencies (harmonic, cm-1): 36, 46, 54, 80, 138, 203, 208, 211, 228, 250, 292, 330, 386, 449, 506, 563, 614, 726, 739, 782, 844, 912, 939, 949, 981, 1010, 1028, 1085, 1113, 1122, 1146, 1154, 1206, 1246, 1255, 1296, 1334, 1390, 1394, 1410, 1424, 1424, 1463, 1476, 1493, 1496, 1502, 1508, 1511, 1518, 1753, 1777, 3028, 3036, 3040, 3047, 3056, 3065, 3082, 3116, 3122, 3126, 3131, 3133, 3138, 3155
Zero-point energy: 130.5 kcal/mol
Entropy at 298.15 K (vibrations below 60 cm^-1 counted as 60): 456.3 J/(mol K)
Rotational constants (GHz): 2.344, 0.711, 0.683

COc1n[nH]c2cnc(NO)c(F)c12, C7H7FN4O2:

Frequencies (harmonic, cm-1): 68, 84, 114, 132, 153, 160, 209, 216, 255, 280, 307, 361, 384, 393, 442, 542, 561, 587, 594, 652, 680, 710, 742, 789, 827, 885, 898, 988, 1035, 1067, 1133, 1157, 1187, 1211, 1229, 1278, 1290, 1347, 1383, 1394, 1454, 1465, 1474, 1494, 1496, 1511, 1545, 1593, 1638, 1681, 3051, 3127, 3177, 3186, 3524, 3712, 3829
Zero-point energy: 95.3 kcal/mol
Entropy at 298.15 K (vibrations below 60 cm^-1 counted as 60): 459.8 J/(mol K)
Rotational constants (GHz): 1.280, 0.513, 0.375